Vibrations (calculated, isolated molecules, harmonic)

C=C[C@@H](O)CC(=O)COc1ccccc1, C12H14O3

Frequencies (harmonic, cm-1): 28, 31, 38, 68, 86, 126, 159, 197, 256, 275, 308, 344, 371, 386, 419, 439, 506, 517, 524, 542, 596, 629, 657, 705, 728, 766, 787, 816, 836, 851, 892, 905, 946, 981, 991, 1000, 1014, 1024, 1034, 1046, 1100, 1102, 1113, 1150, 1167, 1172, 1199, 1241, 1260, 1287, 1294, 1314, 1333, 1340, 1361, 1378, 1402, 1434, 1446, 1470, 1480, 1493, 1534, 1639, 1652, 1692, 1759, 3035, 3053, 3072, 3086, 3108, 3142, 3163, 3187, 3194, 3206, 3210, 3216, 3236, 3778
Zero-point energy: 624.0 kJ/mol
Entropy at 298.15 K (vibrations below 60 cm^-1 counted as 60): 501.9 J/(mol K)
Rotational constants (GHz): 1.219, 0.297, 0.289

C=CC[C@@H](O)CC(=O)CC(C)=O, C9H14O3

Frequencies (harmonic, cm-1): 27, 37, 49, 70, 94, 106, 141, 166, 174, 230, 301, 361, 383, 408, 448, 470, 500, 514, 550, 592, 638, 671, 804, 842, 884, 910, 930, 941, 952, 1000, 1009, 1024, 1050, 1078, 1107, 1109, 1152, 1182, 1215, 1249, 1262, 1276, 1286, 1324, 1341, 1363, 1398, 1404, 1434, 1456, 1461, 1471, 1481, 1484, 1493, 1696, 1746, 1779, 2994, 3024, 3040, 3042, 3072, 3082, 3090, 3113, 3139, 3147, 3156, 3169, 3237, 3789
Zero-point energy: 571.9 kJ/mol
Entropy at 298.15 K (vibrations below 60 cm^-1 counted as 60): 493.0 J/(mol K)
Rotational constants (GHz): 1.293, 0.525, 0.407

C=CC[C@@H](O)CC(=O)CC(F)(F)F, C8H11F3O2

Frequencies (harmonic, cm-1): 20, 36, 60, 81, 88, 104, 122, 191, 226, 271, 343, 367, 386, 407, 447, 459, 495, 534, 538, 545, 632, 668, 716, 814, 841, 882, 910, 942, 946, 958, 1014, 1028, 1059, 1086, 1117, 1146, 1179, 1197, 1228, 1258, 1281, 1294, 1304, 1324, 1341, 1364, 1382, 1407, 1436, 1452, 1462, 1465, 1493, 1695, 1763, 2998, 3037, 3043, 3077, 3085, 3093, 3138, 3146, 3152, 3236, 3797
Zero-point energy: 488.1 kJ/mol
Entropy at 298.15 K (vibrations below 60 cm^-1 counted as 60): 493.0 J/(mol K)
Rotational constants (GHz): 1.155, 0.423, 0.350

C=CC[C@@H](O)CC(=O)CCN, C8H15NO2

Frequencies (harmonic, cm-1): 34, 40, 65, 94, 106, 130, 160, 218, 270, 296, 310, 366, 393, 425, 445, 473, 522, 570, 639, 674, 794, 841, 872, 884, 926, 940, 947, 957, 997, 1025, 1052, 1065, 1090, 1111, 1126, 1155, 1200, 1202, 1243, 1269, 1283, 1325, 1340, 1343, 1357, 1399, 1408, 1431, 1438, 1445, 1458, 1461, 1493, 1508, 1659, 1695, 1751, 2988, 3012, 3026, 3032, 3041, 3077, 3082, 3090, 3090, 3138, 3146, 3235, 3513, 3597, 3776
Zero-point energy: 595.5 kJ/mol
Entropy at 298.15 K (vibrations below 60 cm^-1 counted as 60): 471.0 J/(mol K)
Rotational constants (GHz): 2.162, 0.479, 0.415

C=CC[C@@H](O)CC(=O)CF, C7H11FO2

Frequencies (harmonic, cm-1): 43, 62, 69, 95, 103, 155, 233, 236, 335, 381, 427, 461, 510, 529, 546, 584, 710, 827, 853, 868, 910, 937, 958, 1015, 1031, 1076, 1096, 1110, 1165, 1177, 1224, 1250, 1270, 1276, 1317, 1364, 1368, 1389, 1409, 1430, 1449, 1460, 1481, 1481, 1693, 1764, 3013, 3040, 3042, 3070, 3082, 3089, 3130, 3140, 3174, 3234, 3796
Zero-point energy: 454.2 kJ/mol
Entropy at 298.15 K (vibrations below 60 cm^-1 counted as 60): 441.7 J/(mol K)
Rotational constants (GHz): 1.881, 0.765, 0.586